## Effects of one substituent (computed, gas phase, 298.15 K, ±0.02 eV)

### Bond dissociation enthalpy

| substituent | molecule | product | bond dissociation enthalpy (eV) |
| --- | --- | --- | --- |
| H | BCCc1ccccc1 | [BH2] + [CH2]Cc1ccccc1 | 4.467 |
| 2-thienyl | B(CCc1ccccc1)c1cccs1 | [BH]c1cccs1 + [CH2]Cc1ccccc1 | 4.447 |
| carboxy | O=C(O)BCCc1ccccc1 | [BH]C(=O)O + [CH2]Cc1ccccc1 | 4.420 |
| fluoromethyl | FCBCCc1ccccc1 | [BH]CF + [CH2]Cc1ccccc1 | 4.515 |
| dimethylamino | CN(C)BCCc1ccccc1 | [BH]N(C)C + [CH2]Cc1ccccc1 | 4.429 |
| trifluoromethoxy | FC(F)(F)OBCCc1ccccc1 | [BH]OC(F)(F)F + [CH2]Cc1ccccc1 | 4.632 |
| ethyl | CCBCCc1ccccc1 | [BH]CC + [CH2]Cc1ccccc1 | 4.427 |

### Deprotonation enthalpy

| substituent | molecule | product | deprotonation enthalpy (eV) |
| --- | --- | --- | --- |
| fluoro | COC(=O)NC(=O)NF | COC(=O)NC(=O)[N-]F | 14.610 |
| dimethylamino | COC(=O)NC(=O)NN(C)C | COC(=O)NC(=O)[N-]N(C)C | 15.380 |
| acetyl | COC(=O)NC(=O)NC(C)=O | COC(=O)NC(=O)[N-]C(C)=O | 14.802 |
| 2-thienyl | COC(=O)NC(=O)Nc1cccs1 | COC(=O)NC(=O)[N-]c1cccs1 | 14.831 |
| acetoxy | COC(=O)NC(=O)NOC(C)=O | COC(=O)NC(=O)[N-]OC(C)=O | 14.724 |
| fluoromethyl | COC(=O)NC(=O)NCF | COC(=O)NC(=O)[N-]CF | 15.248 |
| H | COC(=O)NC(N)=O | COC(=O)NC([NH-])=O | 15.555 |
| benzyl | COC(=O)NC(=O)NCc1ccccc1 | COC(=O)NC(=O)[N-]Cc1ccccc1 | 15.344 |

### Proton affinity

| substituent | molecule | product | proton affinity (eV) |
| --- | --- | --- | --- |
| bromo | CN(CC(N)=O)C(=O)CBr | CN(CC(N)=O)C(=[OH+])CBr | 9.439 |
| cyano | CN(CC(N)=O)C(=O)CC#N | CN(CC(N)=O)C(=[OH+])CC#N | 9.246 |
| hydroxy | CN(CC(N)=O)C(=O)CO | CN(CC(N)=O)C(=[OH+])CO | 9.445 |
| chloro | CN(CC(N)=O)C(=O)CCl | CN(CC(N)=O)C(=[OH+])CCl | 9.415 |
| mercapto | CN(CC(N)=O)C(=O)CS | CN(CC(N)=O)C(=[OH+])CS | 9.528 |
| ethyl | CCCC(=O)N(C)CC(N)=O | CCCC(=[OH+])N(C)CC(N)=O | 9.677 |
| amino | CN(CC(N)=O)C(=O)CN | CN(CC(N)=O)C(=[OH+])CN | 9.854 |
| ethynyl | C#CCC(=O)N(C)CC(N)=O | C#CCC(=[OH+])N(C)CC(N)=O | 9.517 |